Computed bonds broken and formed (isolated molecules, 298.15 K, bond dissociation enthalpies in kcal/mol, machine-learned potential, ±0.6 kcal/mol)

CCc1ccc2ccc(SC)nc2c1 + methane, C → CCCc1ccc2ccc(SC)nc2c1 + hydrogen, [H][H]: ΔH 12.3 kcal/mol
  broken: C-H in CCc1ccc2ccc(SC)nc2c1 101.6, C-H in methane, C 104.7
  formed: C-C in CCCc1ccc2ccc(SC)nc2c1 89.9, H-H in hydrogen, [H][H] 104.1